Enthalpies of homolysis of O=C(NC(O)O)c1ccccc1, calculated (isolated molecules, 298.15 K, machine-learned potential, ±2 kJ/mol)

bond	radicals formed	enthalpy of homolysis (kJ/mol)
C-N	O=[C]c1ccccc1 + [NH]C(O)O	411.5
C-N	[NH]C(=O)c1ccccc1 + O[CH]O	419.0
C-O	O=C(N[CH]O)c1ccccc1 + [OH]	403.0
C-C	O=[C]NC(O)O + [c]1ccccc1	430.1
N-H	O=C([N]C(O)O)c1ccccc1 + [H]	458.9
C-H	O=C(N[C](O)O)c1ccccc1 + [H]	386.6
O-H	[O]C(O)NC(=O)c1ccccc1 + [H]	460.7
C-H	O=C(NC(O)O)c1[c]cccc1 + [H]	464.5
C-H	O=C(NC(O)O)c1c[c]ccc1 + [H]	473.1
C-H	O=C(NC(O)O)c1cc[c]cc1 + [H]	472.8